Computed electron affinities of radicals (isolated molecules, 298.15 K, from a machine-learned potential, ±2 kJ/mol)

| radical | anion | electron affinity (kJ/mol) |
| --- | --- | --- |
| [NH]C1CCCC2CCC12 | [NH-]C1CCCC2CCC12 | 87.6 |